Electron affinities of radicals (calculated, gas phase, 298.15 K, ±2 kJ/mol)

radical	anion	electron affinity (kJ/mol)
O=CCOC(=O)[C](O)O	O=CCOC(=O)[C-](O)O	126.1
O=C[CH]OC(=O)C(O)O	O=C[CH-]OC(=O)C(O)O	272.2
[O]C(O)C(=O)OCC=O	O=CCOC(=O)C([O-])O	301.1